Computed geometry (isolated molecules, Å, at the energy minimum):

N[C@H](C1(C#Cc2ccnc(O)n2)CCC1)S(N)(=O)=O, C11H14N4O3S:

Rotational constants (GHz): 0.542, 0.228, 0.180

33
N[C@H](C1(C#Cc2ccnc(O)n2)CCC1)S(N)(=O)=O C11H14N4O3S
H -0.2969 -3.6753 -1.2232
H 3.4592 -0.7325 -0.9701
H 2.7099 2.0913 -1.9212
N -1.6313 1.4732 0.9267
C 3.5056 0.3477 -0.8458
C -3.0149 -2.5623 1.0786
O 0.5023 1.6034 2.2770
H -4.5726 -2.8944 2.0293
O -0.6931 3.6523 1.5071
H 2.0828 0.5806 -2.6079
N -2.0944 -1.6547 0.7841
N -3.0823 -3.8240 0.6578
H 2.6329 0.1131 1.2457
C 0.6774 2.3112 -0.2542
H -2.1464 -5.2295 -0.5120
C 1.4835 1.0319 -0.4725
C -1.1202 -2.0641 -0.0448
H -2.4542 1.9926 1.1907
N -0.1257 2.6380 -1.4000
H -1.6556 0.4880 1.1724
S -0.2745 2.2972 1.2963
C -0.1285 -1.0821 -0.3469
C 0.6237 -0.1421 -0.4557
H 1.3845 3.1230 -0.0716
C -2.1038 -4.2066 -0.1633
H -0.5400 3.5538 -1.2829
H 3.1076 1.7586 0.7909
C -1.0834 -3.3581 -0.5580
O -3.9839 -2.1429 1.8976
C 2.7451 0.8028 0.4161
C 2.4378 1.0605 -1.7009
H -0.8860 1.9730 -1.4834
H 4.5353 0.6763 -0.9559

N[C@H]([C@]12CCC[C@H]1NCN2)S(N)(=O)=O, C7H16N4O2S:

Rotational constants (GHz): 1.154, 0.521, 0.460

30
N[C@H]([C@]12CCC[C@H]1NCN2)S(N)(=O)=O C7H16N4O2S
H 2.3447 -1.0335 0.2029
N -0.2676 -1.2652 0.6615
H 1.2147 0.8259 1.8003
H -0.9068 -2.5461 -0.9237
C 1.4951 -1.1296 -1.8355
H -0.8028 1.2077 -1.3445
N -1.3057 0.1723 2.9653
C 0.3606 -0.2873 -2.4234
H 1.1688 -2.1578 -1.6693
C -1.3101 -1.7652 -0.2739
O -2.1087 1.4918 1.0180
H 1.0811 3.0178 1.0596
C -0.5030 0.1693 -1.2328
H -0.2483 -0.8149 -3.1544
C 0.4856 1.0835 1.0270
S -1.0338 1.4320 1.9636
C 0.3806 -0.0883 0.0351
H -1.1258 -0.6914 2.4514
H -2.3575 -0.0738 -0.5058
H 0.2035 2.6356 -0.2539
O -0.7468 2.5623 2.7939
N 0.9227 2.2932 0.3712
H 2.3230 0.4946 -0.6803
H 0.7875 0.5906 -2.9106
N -1.7159 -0.6278 -1.0602
H 0.4273 -1.9822 0.8274
C 1.7744 -0.4314 -0.5077
H -0.7499 0.2585 3.8051
H 2.3713 -1.1679 -2.4800
H -2.1582 -2.1726 0.2736